**Bond dissociation enthalpies (computed, isolated molecules, 298.15 K, from a machine-learned potential, ±0.4 kcal/mol)**

**CN(C=CCN)CN**

bond	radicals formed	bond dissociation enthalpy (kcal/mol)
C-N	C[N]C=CCN + [CH2]N	64.9
C-N	[CH3] (methyl radical) + NCC=C[N]CN	69.1
C-N	[CH2]C=CN(C)CN + [NH2] (amino radical)	69.4
C-N	[CH2]N(C)C=CCN + [NH2] (amino radical)	80.0
C-H	CN(C=C[CH]N)CN + [H] (hydrogen atom)	80.4
C-H	[CH2]N(C=CCN)CN + [H] (hydrogen atom)	91.6
C-H	CN([CH]N)C=CCN + [H] (hydrogen atom)	91.8
C-C	[CH]=CN(C)CN + [CH2]N	94.4
C-N	C[N]CN + [CH]=CCN	96.1
N-H	CN(C=CC[NH])CN + [H] (hydrogen atom)	100.3
N-H	CN(C=CCN)C[NH] + [H] (hydrogen atom)	102.1
C-H	CN([C]=CCN)CN + [H] (hydrogen atom)	106.9
C-H	CN(C=[C]CN)CN + [H] (hydrogen atom)	111.0

**CCCCOC=O**

bond	radicals formed	bond dissociation enthalpy (kcal/mol)
C-C	[CH2]CC + [CH2]OC=O	89.8
C-C	[CH2]C (ethyl radical) + [CH2]COC=O	89.8
C-C	[CH3] (methyl radical) + [CH2]CCOC=O	89.8
C-O	[CH2]CCC + [O]C=O	92.2
C-H	CCC[CH]OC=O + [H] (hydrogen atom)	98.3
C-H	CCCCO[C]=O + [H] (hydrogen atom)	98.8
C-H	C[CH]CCOC=O + [H] (hydrogen atom)	99.1
C-O	CCCC[O] + [CH]=O (formyl radical)	100.0
C-H	CC[CH]COC=O + [H] (hydrogen atom)	100.1
C-H	[CH2]CCCOC=O + [H] (hydrogen atom)	101.4

**CN(CBr)C(=O)CC1CC1**

bond	radicals formed	bond dissociation enthalpy (kcal/mol)
C-Br	[CH2]N(C)C(=O)CC1CC1 + [Br] (bromine atom)	66.5
C-C	CN([C]=O)CBr + [CH2]C1CC1	84.4
C-H	CN(CBr)C(=O)[CH]C1CC1 + [H] (hydrogen atom)	90.7
C-N	C[N]C(=O)CC1CC1 + [CH2]Br	91.6
C-N	[CH3] (methyl radical) + O=C(CC1CC1)[N]CBr	92.2
C-N	C[N]CBr + O=[C]CC1CC1	92.3
C-C	[CH2]C(=O)N(C)CBr + [CH]1CC1	95.3
C-H	[CH2]N(CBr)C(=O)CC1CC1 + [H] (hydrogen atom)	95.6
C-H	CN([CH]Br)C(=O)CC1CC1 + [H] (hydrogen atom)	96.7
C-H	CN(CBr)C(=O)C[C]1CC1 + [H] (hydrogen atom)	106.2
C-H	CN(CBr)C(=O)CC1[CH]C1 + [H] (hydrogen atom)	108.8

**[N-]=[N+]=NCF**

bond	radicals formed	bond dissociation enthalpy (kcal/mol)
C-N	[N]=[N+]=[N-] + [CH2]F	75.7
C-H	[N-]=[N+]=N[CH]F + [H] (hydrogen atom)	94.9
C-F	[CH2]N=[N+]=[N-] + [F] (fluorine atom)	105.9